## Conformers, computed (isolated molecules, atoms numbered as in the SMILES, hydrogens last, machine-learned potential, ±0.4 kJ/mol)

### NN/C(=C/c1[nH]ncc1OC(=O)c1ccccc1)n1ccnn1

{"conformer": "1", "shape": "H24-N1-N2-C3 -82°; N1-N2-C3-C4 21°; C3-C4-C5-N6 -136°; C8-C9-O10-C11 -18°; C9-O10-C11-O12 0°", "energy_above_the_lowest_kj_per_mol": 0.0}
{"conformer": "2", "shape": "H24-N1-N2-C3 -82°; N1-N2-C3-C4 22°; C3-C4-C5-N6 -134°; C8-C9-O10-C11 -29°; C9-O10-C11-O12 1°", "energy_above_the_lowest_kj_per_mol": 0.0}
{"conformer": "3", "shape": "H24-N1-N2-C3 -81°; N1-N2-C3-C4 19°; C3-C4-C5-N6 48°; C8-C9-O10-C11 127°; C9-O10-C11-O12 1°", "energy_above_the_lowest_kj_per_mol": 2.2}
{"conformer": "4", "shape": "H24-N1-N2-C3 -87°; N1-N2-C3-C4 -117°; C3-C4-C5-N6 -32°; C8-C9-O10-C11 -122°; C9-O10-C11-O12 -6°; hydrogen bond N6-H···N23 2.01 Å", "energy_above_the_lowest_kj_per_mol": 2.9}
{"conformer": "5", "shape": "H24-N1-N2-C3 30°; N1-N2-C3-C4 -116°; C3-C4-C5-N6 -24°; C8-C9-O10-C11 -29°; C9-O10-C11-O12 0°; hydrogen bond N6-H···N23 2.02 Å", "energy_above_the_lowest_kj_per_mol": 4.4}

### NN/C(=C/c1ccccc1)c1ccc(S(N)(=O)=O)s1

{"conformer": "1", "shape": "H20-N1-N2-C3 40°; N1-N2-C3-C4 13°; C3-C4-C5-C6 -41°; N2-C3-C11-C12 -47°; C13-C14-S15-N16 -97°", "energy_above_the_lowest_kj_per_mol": 0.0}
{"conformer": "2", "shape": "H20-N1-N2-C3 -39°; N1-N2-C3-C4 -12°; C3-C4-C5-C6 42°; N2-C3-C11-C12 44°; C13-C14-S15-N16 -104°", "energy_above_the_lowest_kj_per_mol": 3.0}
{"conformer": "3", "shape": "H20-N1-N2-C3 -92°; N1-N2-C3-C4 -8°; C3-C4-C5-C6 44°; N2-C3-C11-C12 -139°; C13-C14-S15-N16 -96°", "energy_above_the_lowest_kj_per_mol": 5.1}
{"conformer": "4", "shape": "H20-N1-N2-C3 -83°; N1-N2-C3-C4 22°; C3-C4-C5-C6 36°; N2-C3-C11-C12 -120°; C13-C14-S15-N16 104°", "energy_above_the_lowest_kj_per_mol": 5.5}
{"conformer": "5", "shape": "H20-N1-N2-C3 83°; N1-N2-C3-C4 -22°; C3-C4-C5-C6 143°; N2-C3-C11-C12 120°; C13-C14-S15-N16 103°", "energy_above_the_lowest_kj_per_mol": 5.7}

### NN/C(=C\c1n[nH]nc1[N+](=O)[O-])CO[C@H]1Cc2ccnnc2C1

{"conformer": "1", "shape": "H24-N1-N2-C3 -83°; N1-N2-C3-C4 -170°; C3-C4-C5-N6 -1°; N8-C9-N10-O11 0°; N2-C3-C13-O14 -67°; hydrogen bond N1-H···O14 2.16 Å; hydrogen bond N2-H···N6 2.05 Å", "energy_above_the_lowest_kj_per_mol": 0.0}
{"conformer": "2", "shape": "H24-N1-N2-C3 -39°; N1-N2-C3-C4 174°; C3-C4-C5-N6 0°; N8-C9-N10-O11 -178°; N2-C3-C13-O14 64°; hydrogen bond N1-H···O14 2.20 Å; hydrogen bond N2-H···N6 2.04 Å", "energy_above_the_lowest_kj_per_mol": 0.9}
{"conformer": "3", "shape": "H24-N1-N2-C3 -120°; N1-N2-C3-C4 -167°; C3-C4-C5-N6 0°; N8-C9-N10-O11 2°; N2-C3-C13-O14 63°; hydrogen bond N2-H···N6 2.03 Å", "energy_above_the_lowest_kj_per_mol": 5.2}
{"conformer": "4", "shape": "H24-N1-N2-C3 35°; N1-N2-C3-C4 -166°; C3-C4-C5-N6 -1°; N8-C9-N10-O11 -179°; N2-C3-C13-O14 -73°; hydrogen bond N1-H···O14 2.21 Å; hydrogen bond N2-H···N6 2.04 Å", "energy_above_the_lowest_kj_per_mol": 5.9}
{"conformer": "5", "shape": "H24-N1-N2-C3 44°; N1-N2-C3-C4 -160°; C3-C4-C5-N6 1°; N8-C9-N10-O11 -177°; N2-C3-C13-O14 170°; hydrogen bond N2-H···N6 2.05 Å", "energy_above_the_lowest_kj_per_mol": 9.4}

### NN/C(=N/O)[C@H]1C[C@](C#CC(=O)O)(Sc2cncnc2)CCO1

{"conformer": "1", "shape": "H24-N1-N2-C3 79°; N1-N2-C3-N4 -14°; C3-N4-O5-H27 179°; N2-C3-C6-C7 -109°; C10-C11-O13-H31 179°; C3 on C6 equatorial; C9 on C8 equatorial; S14 on C8 axial", "energy_above_the_lowest_kj_per_mol": 0.0}
{"conformer": "2", "shape": "H24-N1-N2-C3 -83°; N1-N2-C3-N4 14°; C3-N4-O5-H27 178°; N2-C3-C6-C7 -97°; C10-C11-O13-H31 180°", "energy_above_the_lowest_kj_per_mol": 23.6}
{"conformer": "3", "shape": "H24-N1-N2-C3 31°; N1-N2-C3-N4 14°; C3-N4-O5-H27 178°; N2-C3-C6-C7 -97°; C10-C11-O13-H31 180°", "energy_above_the_lowest_kj_per_mol": 23.8}
{"conformer": "4", "shape": "H24-N1-N2-C3 31°; N1-N2-C3-N4 14°; C3-N4-O5-H27 177°; N2-C3-C6-C7 -94°; C10-C11-O13-H31 180°; C3 on C6 equatorial; C9 on C8 equatorial; S14 on C8 axial", "energy_above_the_lowest_kj_per_mol": 24.7}
{"conformer": "5", "shape": "H24-N1-N2-C3 32°; N1-N2-C3-N4 14°; C3-N4-O5-H27 178°; N2-C3-C6-C7 -98°; C10-C11-O13-H31 180°", "energy_above_the_lowest_kj_per_mol": 30.9}

### NN/C(=N/O)[C@H]1C[C@@](C#CC(=O)O)(Sc2cncnc2)CCO1

{"conformer": "1", "shape": "H24-N1-N2-C3 -82°; N1-N2-C3-N4 14°; C3-N4-O5-H27 178°; N2-C3-C6-C7 -97°; C10-C11-O13-H31 -179°; C3 on C6 equatorial; C9 on C8 axial; S14 on C8 equatorial", "energy_above_the_lowest_kj_per_mol": 0.0}
{"conformer": "2", "shape": "H24-N1-N2-C3 32°; N1-N2-C3-N4 14°; C3-N4-O5-H27 177°; N2-C3-C6-C7 -95°; C10-C11-O13-H31 -179°; C3 on C6 equatorial; C9 on C8 axial; S14 on C8 equatorial", "energy_above_the_lowest_kj_per_mol": 0.1}
{"conformer": "3", "shape": "H24-N1-N2-C3 31°; N1-N2-C3-N4 14°; C3-N4-O5-H27 178°; N2-C3-C6-C7 -95°; C10-C11-O13-H31 -180°; C3 on C6 equatorial; C9 on C8 axial; S14 on C8 equatorial", "energy_above_the_lowest_kj_per_mol": 9.9}

### NN/C(=N\O)[C@H]1C[C@](C#CC(=O)O)(Sc2cncnc2)CCO1

{"conformer": "1", "shape": "H24-N1-N2-C3 -46°; N1-N2-C3-N4 146°; C3-N4-O5-H27 -161°; N2-C3-C6-C7 -155°; C10-C11-O13-H31 -2°; C3 on C6 axial; C9 on C8 axial; S14 on C8 equatorial; hydrogen bond N1-H···O23 2.21 Å; hydrogen bond O13-H···O5 1.96 Å", "energy_above_the_lowest_kj_per_mol": 0.0}
{"conformer": "2", "shape": "H24-N1-N2-C3 -147°; N1-N2-C3-N4 -152°; C3-N4-O5-H27 178°; N2-C3-C6-C7 55°; C10-C11-O13-H31 179°; C3 on C6 axial; C9 on C8 axial; S14 on C8 equatorial", "energy_above_the_lowest_kj_per_mol": 2.5}
{"conformer": "3", "shape": "H24-N1-N2-C3 -106°; N1-N2-C3-N4 149°; C3-N4-O5-H27 159°; N2-C3-C6-C7 -173°; C10-C11-O13-H31 180°; C3 on C6 axial; C9 on C8 axial; S14 on C8 equatorial; hydrogen bond O5-H···O12 2.03 Å", "energy_above_the_lowest_kj_per_mol": 6.9}
{"conformer": "4", "shape": "H24-N1-N2-C3 37°; N1-N2-C3-N4 30°; C3-N4-O5-H27 178°; N2-C3-C6-C7 -85°; C10-C11-O13-H31 -180°; hydrogen bond N2-H···O23 2.15 Å", "energy_above_the_lowest_kj_per_mol": 20.9}
{"conformer": "5", "shape": "H24-N1-N2-C3 36°; N1-N2-C3-N4 32°; C3-N4-O5-H27 178°; N2-C3-C6-C7 -80°; C10-C11-O13-H31 -179°; hydrogen bond N2-H···O23 2.18 Å", "energy_above_the_lowest_kj_per_mol": 25.2}